**Isomers, calculated (isolated molecules, 298.15 K)**

C7H7F2N5O5 (±0.3 kcal/mol):

isomer                                      relative enthalpy (kcal/mol)
C=C(OC)n1c([N+](=O)[O-])nnc1C(F)(F)O/C=N\O  0.0
C=C(OC)n1c([N+](=O)[O-])nnc1C(F)(F)O/C=N/O  2.1

C10H17NO4S (±0.7 kcal/mol):

isomer                                        relative enthalpy (kcal/mol)
CC(=O)N[C@@H]1C[C@H](S(C)(=O)=O)CC[C@@H]1C=O  0.0
NS(=O)(=O)[C@@]12C[C@@]13CCC[C@@]3(CCO)CO2    38.8

C9H19BN2O3S (±0.3 kcal/mol):

isomer                                relative enthalpy (kcal/mol)
CCOB(OC)[C@@H]1CC[C@](N)(NC(C)=O)S1   0.0
CCOB(OC)[C@@H]1CC[C@@](N)(NC(C)=O)S1  0.8